**Calculated electron affinities of radicals (gas phase, 298.15 K, from a machine-learned potential, ±2 kJ/mol)**

radical: anion | electron affinity (kJ/mol)
CC(C)n1nnnc1[S]: CC(C)n1nnnc1[S-] | 314
CC(C=N[O])OC1CC1: CC(C=N[O-])OC1CC1 | 166
CC(C[NH])c1nncs1: CC(C[NH-])c1nncs1 | 155
CC(C[O])c1cnno1: CC(C[O-])c1cnno1 | 250
CC(C[O])n1cccn1: CC(C[O-])n1cccn1 | 236